**Interaction energies, computed (gas phase, molecules kept rigid in the shapes that they have in contact, zero with the same shapes far apart, from a machine-learned potential, ±0.4 kJ/mol)**

CC#CCBr and CC(N)=O, Br···N

| distance (Å) | interaction energy (kJ/mol) |
| --- | --- |
| 3.21 | -22 |
| 3.41 | -28 |
| 3.61 | -30 |
| 3.81 | -29 |
| 4.01 | -26 |
| 4.31 | -22 |
| 4.61 | -17 |
| 5.11 | -10 |
| 5.61 | -6 |
| 6.61 | -2 |
| 7.61 | -1 |
| 9.61 | 0 |

CC(C)=O and FF, O···F

| distance (Å) | interaction energy (kJ/mol) |
| --- | --- |
| 2.19 | 0 |
| 2.39 | -6 |
| 2.59 | -7 |
| 2.79 | -7 |
| 2.99 | -6 |
| 3.29 | -4 |
| 3.59 | -3 |
| 4.09 | -2 |
| 4.59 | -1 |
| 5.59 | 0 |
| 6.59 | 0 |
| 8.59 | 0 |

CSSCCO and O, S···H

| distance (Å) | interaction energy (kJ/mol) |
| --- | --- |
| 2.16 | -21 |
| 2.36 | -32 |
| 2.56 | -34 |
| 2.76 | -33 |
| 2.96 | -29 |
| 3.26 | -22 |
| 3.56 | -16 |
| 4.06 | -9 |
| 4.56 | -5 |
| 5.56 | -2 |
| 6.56 | -1 |
| 8.56 | 0 |

CC(=O)C[SiH2]F and Cl, O···Cl

| distance (Å) | interaction energy (kJ/mol) |
| --- | --- |
| 2.68 | -13 |
| 2.88 | -31 |
| 3.08 | -35 |
| 3.28 | -33 |
| 3.48 | -28 |
| 3.78 | -21 |
| 4.08 | -16 |
| 4.58 | -9 |
| 5.08 | -5 |
| 6.08 | -2 |
| 7.08 | -1 |
| 9.08 | 0 |

ClC(Cl)Cl and CS(C)(=O)=O, Cl···S

| distance (Å) | interaction energy (kJ/mol) |
| --- | --- |
| 3.69 | -14 |
| 3.89 | -26 |
| 4.09 | -29 |
| 4.29 | -27 |
| 4.49 | -24 |
| 4.79 | -18 |
| 5.09 | -14 |
| 5.59 | -8 |
| 6.09 | -5 |
| 7.09 | -2 |
| 8.09 | -1 |
| 10.09 | 0 |

OCCO and CC(C)(C)C, O···C

| distance (Å) | interaction energy (kJ/mol) |
| --- | --- |
| 3.19 | -6 |
| 3.39 | -9 |
| 3.59 | -10 |
| 3.79 | -9 |
| 3.99 | -8 |
| 4.29 | -6 |
| 4.59 | -5 |
| 5.09 | -3 |
| 5.59 | -2 |
| 6.59 | -1 |
| 7.59 | 0 |
| 9.59 | 0 |